Computed forces (±0.2 kcal/mol/Å), one bond to hydrogen stretched or pressed. Atoms in the order of the SMILES, hydrogens last

molecule                   bond     relaxed length (Å)  length (Å)  force on H, away from its neighbour (kcal/mol/Å)  energy above the relaxed shape (kcal/mol)
N#C[C@H](COC(F)(F)F)C1CC1  C10–H16  1.080               1.403       -109.2                                            23.9
COC(=O)c1cccc(P(C)C)c1     C1–H16   1.086               0.956       149.2                                             8.5